# Computed bonds broken and formed (gas phase, 298.15 K, bond dissociation enthalpies in kcal/mol, from a machine-learned potential, ±0.5 kcal/mol)

O=c1ccn(S)cc1 + F -> O=c1ccn(F)cc1 + S; broken N-S in O=c1ccn(S)cc1 51.9, F-H in F 136.3; formed N-F in O=c1ccn(F)cc1 50.3, S-H in S 90.9; ΔH 188.2 - 141.2 = 47.0 kcal/mol